# Enthalpies of isomers (computed, isolated molecules, 298.15 K)

## C17H31NO4 (±0.3 kcal/mol)

isomer	enthalpy above the lowest of these (kcal/mol)
CO/C=C/[C@H]1CC[C@](O[C@H]2CCC[C@H](CCO)C2)(N(C)C)O1	3.3
CO/C=C/[C@H]1CC[C@](O[C@@H]2CCC[C@@H](CCO)C2)(N(C)C)O1	2.0
CO/C=C\[C@H]1CC[C@](O[C@H]2CCC[C@@H](CCO)C2)(N(C)C)O1	0.4
CO/C=C/[C@H]1CC[C@@](O[C@H]2CCC[C@@H](CCO)C2)(N(C)C)O1	0.0

## C9H16F3NO3S (±0.3 kcal/mol)

isomer	enthalpy above the lowest of these (kcal/mol)
C[C@H](COC(F)(F)F)[C@@]1(S(C)(=O)=O)CCN1C	0.2
C[C@H](COC(F)(F)F)[C@]1(S(C)(=O)=O)CCN1C	0.0

## C6H5N5O3 (±0.6 kcal/mol)

isomer	enthalpy above the lowest of these (kcal/mol)
O/N=C\Nc1c(O)nnc2cnoc12	69.3
O=C(Nc1cnco1)Nc1nnco1	0.0

## C7H9F4NO4 (±0.3 kcal/mol)

isomer	enthalpy above the lowest of these (kcal/mol)
C[C@]1(F)OC[C@H]([N+](=O)[O-])C[C@@H]1OC(F)(F)F	5.5
C[C@]1(F)OC[C@@H]([N+](=O)[O-])C[C@H]1OC(F)(F)F	1.9
C[C@]1(F)OC[C@@H]([N+](=O)[O-])C[C@@H]1OC(F)(F)F	1.0
C[C@]1(F)OC[C@H]([N+](=O)[O-])C[C@H]1OC(F)(F)F	0.0

## C5H4FNO2 (±0.4 kcal/mol)

isomer	enthalpy above the lowest of these (kcal/mol)
CC(=O)c1nc(F)co1	12.3
CC(=O)c1coc(F)n1	8.6
N#CCC(=O)/C=C(\O)F	2.1
NC(=O)c1ccc(F)o1	0.0

## C6H14O3Si (±0.2 kcal/mol)

isomer	enthalpy above the lowest of these (kcal/mol)
C[Si](C)(C)[C@H](O)[C@H](O)C=O	0.9
C[Si](C)(C)[C@H](O)[C@@H](O)C=O	0.0

## C10H19NO (±0.5 kcal/mol)

isomer	enthalpy above the lowest of these (kcal/mol)
CCO[C@H]1NCCC[C@H]2CC[C@H]21	34.7
C1CC[C@H]2CNCC[C@@H]2COC1	24.3
OCN1CCC[C@H]2CCCC[C@H]21	7.8
CC(=O)NC1CCCCCCC1	0.0

## C13H8F3N3O2S2 (±0.3 kcal/mol)

isomer	enthalpy above the lowest of these (kcal/mol)
FC(F)(F)O/C(=C/S)c1cc2scc(Cc3cnno3)c2cn1	0.1
FC(F)(F)O/C(=C\S)c1cc2scc(Cc3cnno3)c2cn1	0.0